Computed conformers of C=CC#Cc1cccc(/C=C/SCN)c1 (isolated molecules, atoms numbered as in the SMILES, hydrogens last, ±0.1 kcal/mol)

conformer,shape,relative energy (kcal/mol)
1,C8-C9-C10-C11 161°; C10-C11-S12-C13 139°; C11-S12-C13-N14 -69°; S12-C13-N14-H26 -58°,0.00
2,C8-C9-C10-C11 -16°; C10-C11-S12-C13 141°; C11-S12-C13-N14 -68°; S12-C13-N14-H26 60°,0.03
3,C8-C9-C10-C11 17°; C10-C11-S12-C13 -141°; C11-S12-C13-N14 68°; S12-C13-N14-H26 -61°,0.04
4,C8-C9-C10-C11 14°; C10-C11-S12-C13 -142°; C11-S12-C13-N14 68°; S12-C13-N14-H26 -60°,0.04
5,C8-C9-C10-C11 -15°; C10-C11-S12-C13 142°; C11-S12-C13-N14 -69°; S12-C13-N14-H26 -57°,0.69